Computed bond lengths and angles (isolated molecules, atoms numbered as in the SMILES, hydrogens last)

Nc1ccc([C@@H]2C[C@@H]2/C=C\Br)cc1

| bond | length (Å) |
| --- | --- |
| N1-C2 | 1.398 |
| C2:C3 | 1.397 |
| C3:C4 | 1.386 |
| C4:C5 | 1.396 |
| C5-C6 | 1.490 |
| C6-C7 | 1.494 |
| C7-C8 | 1.513 |
| C8-C9 | 1.466 |
| C9=C10 | 1.331 |
| C10-Br11 | 1.889 |
| C5:C12 | 1.392 |
| C12:C13 | 1.390 |
| C13:C2 | 1.394 |
| C8-C6 | 1.522 |

| angle | value (degrees) |
| --- | --- |
| N1-C2-C3 | 120.6 |
| N1-C2-C13 | 120.8 |
| C3-C2-C13 | 118.6 |
| C2-C3-C4 | 120.5 |
| C3-C4-C5 | 121.3 |
| C4-C5-C6 | 120.2 |
| C4-C5-C12 | 117.8 |
| C6-C5-C12 | 122.0 |
| C5-C6-C7 | 121.1 |
| C5-C6-C8 | 120.5 |
| C7-C6-C8 | 60.2 |
| C6-C7-C8 | 60.8 |
| C7-C8-C9 | 118.6 |
| C7-C8-C6 | 59.0 |

Nc1ccc([C@@H]2C[C@H]2/C=C/Br)cc1

| bond | length (Å) |
| --- | --- |
| N1-C2 | 1.399 |
| C2:C3 | 1.394 |
| C3:C4 | 1.389 |
| C4:C5 | 1.394 |
| C5-C6 | 1.485 |
| C6-C7 | 1.509 |
| C7-C8 | 1.505 |
| C8-C9 | 1.482 |
| C9=C10 | 1.328 |
| C10-Br11 | 1.884 |
| C5:C12 | 1.396 |
| C12:C13 | 1.387 |
| C13:C2 | 1.396 |
| C8-C6 | 1.507 |

| angle | value (degrees) |
| --- | --- |
| N1-C2-C3 | 120.9 |
| N1-C2-C13 | 120.7 |
| C3-C2-C13 | 118.4 |
| C2-C3-C4 | 120.5 |
| C3-C4-C5 | 121.6 |
| C4-C5-C6 | 120.1 |
| C4-C5-C12 | 117.5 |
| C6-C5-C12 | 122.4 |
| C5-C6-C7 | 120.9 |
| C5-C6-C8 | 120.8 |
| C7-C6-C8 | 59.9 |
| C6-C7-C8 | 60.0 |
| C7-C8-C9 | 119.7 |
| C7-C8-C6 | 60.1 |

Nc1cnccc1C1CC1

| bond | length (Å) |
| --- | --- |
| N1-C2 | 1.394 |
| C2:C3 | 1.396 |
| C3:N4 | 1.331 |
| N4:C5 | 1.335 |
| C5:C6 | 1.389 |
| C6:C7 | 1.390 |
| C7-C8 | 1.485 |
| C8-C9 | 1.513 |
| C9-C10 | 1.503 |
| C7:C2 | 1.400 |
| C10-C8 | 1.497 |

| angle | value (degrees) |
| --- | --- |
| N1-C2-C3 | 121.0 |
| N1-C2-C7 | 120.6 |
| C3-C2-C7 | 118.3 |
| C2-C3-N4 | 124.2 |
| C3-N4-C5 | 117.2 |
| N4-C5-C6 | 122.9 |
| C5-C6-C7 | 120.0 |
| C6-C7-C8 | 123.1 |
| C6-C7-C2 | 117.3 |
| C8-C7-C2 | 119.6 |
| C7-C8-C9 | 119.4 |
| C7-C8-C10 | 121.0 |
| C9-C8-C10 | 59.9 |
| C8-C9-C10 | 59.5 |

CC/C=C/C(=O)N=[N+]=[N-]

| bond | length (Å) |
| --- | --- |
| C1-C2 | 1.519 |
| C2-C3 | 1.493 |
| C3=C4 | 1.336 |
| C4-C5 | 1.472 |
| C5=O6 | 1.208 |
| C5-N7 | 1.429 |
| N7=N8 | 1.250 |
| N8=N9 | 1.123 |

| angle | value (degrees) |
| --- | --- |
| C1-C2-C3 | 115.4 |
| C2-C3-C4 | 125.9 |
| C3-C4-C5 | 119.8 |
| C4-C5-O6 | 126.2 |
| C4-C5-N7 | 110.7 |
| O6-C5-N7 | 123.1 |
| C5-N7-N8 | 111.7 |
| N7-N8-N9 | 175.2 |

CC/C=C\C(=O)N=[N+]=[N-]

| bond | length (Å) |
| --- | --- |
| C1-C2 | 1.530 |
| C2-C3 | 1.496 |
| C3=C4 | 1.341 |
| C4-C5 | 1.470 |
| C5=O6 | 1.210 |
| C5-N7 | 1.431 |
| N7=N8 | 1.250 |
| N8=N9 | 1.123 |

| angle | value (degrees) |
| --- | --- |
| C1-C2-C3 | 110.9 |
| C2-C3-C4 | 127.7 |
| C3-C4-C5 | 124.2 |
| C4-C5-O6 | 127.0 |
| C4-C5-N7 | 110.2 |
| O6-C5-N7 | 122.8 |
| C5-N7-N8 | 111.6 |
| N7-N8-N9 | 175.5 |

CC(=O)N[C@@H](CN)CN(C)C

| bond | length (Å) |
| --- | --- |
| C1-C2 | 1.510 |
| C2=O3 | 1.221 |
| C2-N4 | 1.355 |
| N4-C5 | 1.447 |
| C5-C6 | 1.521 |
| C6-N7 | 1.465 |
| C5-C8 | 1.530 |
| C8-N9 | 1.455 |
| N9-C10 | 1.454 |
| N9-C11 | 1.453 |

| angle | value (degrees) |
| --- | --- |
| C1-C2-O3 | 121.8 |
| C1-C2-N4 | 115.5 |
| O3-C2-N4 | 122.6 |
| C2-N4-C5 | 122.6 |
| N4-C5-C6 | 109.1 |
| N4-C5-C8 | 108.9 |
| C6-C5-C8 | 112.5 |
| C5-C6-N7 | 109.8 |
| C5-C8-N9 | 113.5 |
| C8-N9-C10 | 111.2 |
| C8-N9-C11 | 109.8 |
| C10-N9-C11 | 109.6 |